**Computed electron affinities of radicals (isolated molecules, 298.15 K, ±2 kJ/mol)**

radical: anion, electron affinity (kJ/mol)
[O]C(=O)C(CCl)CB(O)O: O=C([O-])C(CCl)CB(O)O, 430
[O]B(O)CC(CCl)C(=O)O: O=C(O)C(CCl)CB([O-])O, 343
CSC1[N]CC(C(F)F)CC1Cl: CSC1[N-]CC(C(F)F)CC1Cl, 197
[CH2]S(=O)(=O)c1cc2cccc(SC)c2[nH]1: [CH2-]S(=O)(=O)c1cc2cccc(SC)c2[nH]1, 255
CSc1cccc2c1[N]C(S(C)(=O)=O)=C2: CSc1cccc2cc(S(C)(=O)=O)[n-]c12, 318
[C]#CCNc1cccc(C#C)c1: [C-]#CCNc1cccc(C#C)c1, 323
C#CC[N]c1cccc(C#C)c1: C#CC[N-]c1cccc(C#C)c1, 203
[C]#Cc1cccc(NCC#C)c1: [C-]#Cc1cccc(NCC#C)c1, 306
[CH2]C(=O)CNCS(C)(=O)=O: [CH2-]C(=O)CNCS(C)(=O)=O, 237
CC(=O)[CH]NCS(C)(=O)=O: CC(=O)[CH-]NCS(C)(=O)=O, 173
CC(=O)C[N]CS(C)(=O)=O: CC(=O)C[N-]CS(C)(=O)=O, 207
CC(=O)CN[CH]S(C)(=O)=O: CC(=O)CN[CH-]S(C)(=O)=O, 162
[CH2]S(=O)(=O)CNCC(C)=O: [CH2-]S(=O)(=O)CNCC(C)=O, 232